Bond strengths (calculated, isolated molecules, 298.15 K, some bonds left out, machine-learned potential, ±0.5 kcal/mol)

NCCNC(=O)CO:

bond	radicals formed	bond dissociation enthalpy (kcal/mol)
C-N	amino radical, [NH2] + [CH2]CNC(=O)CO	88.4
C-C	[CH2]N + [CH2]NC(=O)CO	78.7
C-N	[CH2]CN + [NH]C(=O)CO	99.5
C-N	[NH]CCN + O=[C]CO	100.1
C-C	NCCN[C]=O + [CH2]O	86.3
C-O	[CH2]C(=O)NCCN + hydroxyl radical, [OH]	92.5
N-H	[NH]CCNC(=O)CO + hydrogen atom, [H]	100.3
C-H	N[CH]CNC(=O)CO + hydrogen atom, [H]	92.7
C-H	NC[CH]NC(=O)CO + hydrogen atom, [H]	92.8
N-H	NCC[N]C(=O)CO + hydrogen atom, [H]	108.2
C-H	NCCNC(=O)[CH]O + hydrogen atom, [H]	85.1
O-H	NCCNC(=O)C[O] + hydrogen atom, [H]	106.1

NCCNC(=O)COO:

bond	radicals formed	bond dissociation enthalpy (kcal/mol)
C-N	amino radical, [NH2] + [CH2]CNC(=O)COO	87.8
C-C	[CH2]N + [CH2]NC(=O)COO	77.7
C-N	[CH2]CN + [NH]C(=O)COO	99.5
C-N	[NH]CCN + O=[C]COO	98.7
C-O	[CH2]C(=O)NCCN + [O]O	66.9
O-O	NCCNC(=O)C[O] + hydroxyl radical, [OH]	43.6
N-H	[NH]CCNC(=O)COO + hydrogen atom, [H]	100.0
C-H	N[CH]CNC(=O)COO + hydrogen atom, [H]	91.4
C-H	NC[CH]NC(=O)COO + hydrogen atom, [H]	92.5
N-H	NCC[N]C(=O)COO + hydrogen atom, [H]	107.8
O-H	NCCNC(=O)CO[O] + hydrogen atom, [H]	88.1